# Deprotonation enthalpies, calculated (gas phase, 298.15 K, from a machine-learned potential, ±0.6 kcal/mol)

## CCC(NC(=O)c1ccccc1)N(C)C

ion formed: atom; deprotonation enthalpy (kcal/mol)
- CCC([N-]C(=O)c1ccccc1)N(C)C: N; 349.2

## CCC(NC(=O)c1ccccc1)OC

- CCC([N-]C(=O)c1ccccc1)OC: N; 348.5

## CCC(NC(=O)c1ccccc1)OC(C)=O

- CCC([N-]C(=O)c1ccccc1)OC(C)=O: N; 345.8
- [CH2-]C(=O)OC(CC)NC(=O)c1ccccc1: C; 357.3